A distorted molecule: calculated positions (Å) and forces (meV/Å, ±9); atoms in the order of the SMILES, hydrogens last

**C(=C\[C@@H]1CO1)/C=N/C1CCC1**

Energy above the relaxed shape: 659 meV

atom x y z Fx Fy Fz
C1 -1.489 -0.530 -0.039 -1598 2473 1456
C2 -2.631 0.151 0.427 868 -9547 -5208
C3 -3.954 -0.574 0.161 837 1641 773
C4 -5.152 0.258 0.013 -109 -80 -8
O5 -4.886 -0.414 1.241 -223 -116 -26
C6 -0.196 0.102 0.171 21 -167 -94
N7 0.884 -0.441 -0.235 123 -1 0
C8 2.112 0.259 0.032 -19 4 -14
C9 3.246 -0.559 0.683 19 0 -11
C10 4.243 0.179 -0.238 -17 -13 -25
C11 3.051 0.497 -1.169 22 8 32
H12 -1.483 -1.488 -0.542 -326 68 65
H13 -2.621 0.992 0.879 93 5623 3027
H14 -3.962 -1.560 -0.288 339 116 49
H15 -5.050 1.335 0.051 -10 9 -18
H16 -5.993 -0.125 -0.549 -38 4 8
H17 -0.196 1.064 0.699 15 -16 -8
H18 1.945 1.195 0.582 3 -13 -7
H19 3.371 -0.483 1.761 1 0 9
H20 3.146 -1.605 0.397 -2 3 3
H21 5.070 -0.391 -0.651 -5 4 7
H22 4.631 1.080 0.234 10 11 6
H23 3.010 1.467 -1.659 1 -4 -3
H24 2.904 -0.293 -1.904 -5 -10 -11